Effects of one substituent, computed (gas phase, 298.15 K, from a machine-learned potential, ±2 kJ/mol)

**Bond dissociation enthalpy**

substituent,molecule,product,bond dissociation enthalpy (kJ/mol)
vinyl,C=Cc1ccc(NC(C)=O)nn1,C=Cc1c[c]c(NC(C)=O)nn1 + [H],472
acetyl,CC(=O)Nc1ccc(C(C)=O)nn1,CC(=O)Nc1[c]cc(C(C)=O)nn1 + [H],472
amino,CC(=O)Nc1ccc(N)nn1,CC(=O)Nc1[c]cc(N)nn1 + [H],473
mercapto,CC(=O)Nc1ccc(S)nn1,CC(=O)Nc1[c]cc(S)nn1 + [H],473
methoxycarbonyl,COC(=O)c1ccc(NC(C)=O)nn1,COC(=O)c1c[c]c(NC(C)=O)nn1 + [H],473
hydroxymethyl,CC(=O)Nc1ccc(CO)nn1,CC(=O)Nc1[c]cc(CO)nn1 + [H],473
acetamido,CC(=O)Nc1ccc(NC(C)=O)nn1,CC(=O)Nc1[c]cc(NC(C)=O)nn1 + [H],474
carboxy,CC(=O)Nc1ccc(C(=O)O)nn1,CC(=O)Nc1[c]cc(C(=O)O)nn1 + [H],475

substituent,molecule,product,bond dissociation enthalpy (kJ/mol)
cyclopropyl,N#Cc1nc(C2CC2)cs1,N#Cc1nc(C2CC2)[c]s1 + [H],496
acetoxy,CC(=O)Oc1csc(C#N)n1,CC(=O)Oc1[c]sc(C#N)n1 + [H],497
ethyl,CCc1csc(C#N)n1,CCc1[c]sc(C#N)n1 + [H],497
isopropyl,CC(C)c1csc(C#N)n1,CC(C)c1[c]sc(C#N)n1 + [H],497
bromo,N#Cc1nc(Br)cs1,N#Cc1nc(Br)[c]s1 + [H],503
hydroxy,N#Cc1nc(O)cs1,N#Cc1nc(O)[c]s1 + [H],505
carbamoyl,N#Cc1nc(C(N)=O)cs1,N#Cc1nc(C(N)=O)[c]s1 + [H],506
nitro,N#Cc1nc([N+](=O)[O-])cs1,N#Cc1nc([N+](=O)[O-])[c]s1 + [H],508

**Proton affinity**

substituent,molecule,product,proton affinity (kJ/mol)
cyano,CN(CC#N)C(=O)Cc1ccc(C#N)cc1,CN(CC#N)C(=[OH+])Cc1ccc(C#N)cc1,863
bromo,CN(CBr)C(=O)Cc1ccc(C#N)cc1,CN(CBr)C(=[OH+])Cc1ccc(C#N)cc1,875
methylthio,CSCN(C)C(=O)Cc1ccc(C#N)cc1,CSCN(C)C(=[OH+])Cc1ccc(C#N)cc1,897
H,CN(C)C(=O)Cc1ccc(C#N)cc1,CN(C)C(=[OH+])Cc1ccc(C#N)cc1,908
oxiranyl,CN(CC1CO1)C(=O)Cc1ccc(C#N)cc1,CN(CC1CO1)C(=[OH+])Cc1ccc(C#N)cc1,909
propynyl,CC#CCN(C)C(=O)Cc1ccc(C#N)cc1,CC#CCN(C)C(=[OH+])Cc1ccc(C#N)cc1,910
dimethylphosphino,CN(CP(C)C)C(=O)Cc1ccc(C#N)cc1,CN(CP(C)C)C(=[OH+])Cc1ccc(C#N)cc1,918